Reaction enthalpies from bond strengths (computed, isolated molecules, 298.15 K, bond dissociation enthalpies in kcal/mol, ±0.5 kcal/mol)

Cc1ccc(-c2ccccc2)o1 + chlorine, ClCl → Cc1ccc(-c2ccc(Cl)cc2)o1 + hydrogen chloride, Cl: ΔH -29.5 kcal/mol
  broken: C-H in Cc1ccc(-c2ccccc2)o1 113.0, Cl-Cl in chlorine, ClCl 57.8
  formed: C-Cl in Cc1ccc(-c2ccc(Cl)cc2)o1 97.3, H-Cl in hydrogen chloride, Cl 103.0

Cc1ccc(C(C)(C)C)o1 + hydrogen sulfide, S → Cc1cc(S)c(C(C)(C)C)o1 + hydrogen, [H][H]: ΔH 14.2 kcal/mol
  broken: C-H in Cc1ccc(C(C)(C)C)o1 119.4, S-H in hydrogen sulfide, S 90.9
  formed: C-S in Cc1cc(S)c(C(C)(C)C)o1 92.0, H-H in hydrogen, [H][H] 104.1

Cc1ccc(C(F)(F)F)o1 + chlorine, ClCl → Cc1cc(Cl)c(C(F)(F)F)o1 + hydrogen chloride, Cl: ΔH -23.3 kcal/mol
  broken: C-H in Cc1ccc(C(F)(F)F)o1 121.0, Cl-Cl in chlorine, ClCl 57.8
  formed: C-Cl in Cc1cc(Cl)c(C(F)(F)F)o1 99.1, H-Cl in hydrogen chloride, Cl 103.0

Cc1ccc(C)o1 + hydrogen peroxide, OO → water, O + Cc1ccc(CO)o1: ΔH -59.5 kcal/mol
  broken: H-C in Cc1ccc(C)o1 86.2, O-O in hydrogen peroxide, OO 50.1
  formed: H-O in water, O 118.6, C-O in Cc1ccc(CO)o1 77.2